Conformers, computed (gas phase, atoms numbered as in the SMILES, hydrogens last, ±0.4 kJ/mol)

**CS[C@@H]1N[C@@H]1c1ccc(C)cc1**

conformer,shape,relative energy (kJ/mol)
1,C1-S2-C3-N4 147°; N4-C5-C6-C7 -8°,0.00
2,C1-S2-C3-N4 -76°; N4-C5-C6-C7 -5°,1.44
3,C1-S2-C3-N4 -74°; N4-C5-C6-C7 178°,1.46
4,C1-S2-C3-N4 -85°; N4-C5-C6-C7 36°,3.29
5,C1-S2-C3-N4 24°; N4-C5-C6-C7 -141°,5.02

**CS[C@@H]1N[C@H]1c1ccc(C)cc1**

conformer,shape,relative energy (kJ/mol)
1,C1-S2-C3-N4 -78°; N4-C5-C6-C7 -168°,0.00
2,C1-S2-C3-N4 146°; N4-C5-C6-C7 -167°,4.44
3,C1-S2-C3-N4 -69°; N4-C5-C6-C7 123°,11.35
4,C1-S2-C3-N4 -68°; N4-C5-C6-C7 131°,11.50
5,C1-S2-C3-N4 155°; N4-C5-C6-C7 124°,15.56